Calculated conformers (isolated molecules, atoms numbered as in the SMILES, hydrogens last, from a machine-learned potential, ±0.4 kJ/mol)

O=C(O)[C@H](COc1ccccc1)C1CCC1:

| conformer | shape | ΔE (kJ/mol) |
| --- | --- | --- |
| 1 | O1-C2-O3-H17 -2°; O1-C2-C4-C5 126°; C2-C4-C5-O6 -60°; C4-C5-O6-C7 -179°; C5-O6-C7-C8 -1° | 0.0 |
| 2 | O1-C2-O3-H17 -1°; O1-C2-C4-C5 44°; C2-C4-C5-O6 66°; C4-C5-O6-C7 -178°; C5-O6-C7-C8 179° | 1.6 |
| 3 | O1-C2-O3-H17 -1°; O1-C2-C4-C5 99°; C2-C4-C5-O6 174°; C4-C5-O6-C7 -74°; C5-O6-C7-C8 -9° | 3.5 |
| 4 | O1-C2-O3-H17 -1°; O1-C2-C4-C5 92°; C2-C4-C5-O6 173°; C4-C5-O6-C7 178°; C5-O6-C7-C8 1° | 4.1 |
| 5 | O1-C2-O3-H17 -2°; O1-C2-C4-C5 126°; C2-C4-C5-O6 -60°; C4-C5-O6-C7 -177°; C5-O6-C7-C8 176° | 7.4 |

CC(=O)CSCC=O:

| conformer | shape | ΔE (kJ/mol) |
| --- | --- | --- |
| 1 | C1-C2-C4-S5 -163°; C2-C4-S5-C6 56°; C4-S5-C6-C7 60°; S5-C6-C7-O8 -95° | 0.0 |
| 2 | C1-C2-C4-S5 -85°; C2-C4-S5-C6 -76°; C4-S5-C6-C7 -76°; S5-C6-C7-O8 104° | 1.5 |
| 3 | C1-C2-C4-S5 -80°; C2-C4-S5-C6 -56°; C4-S5-C6-C7 88°; S5-C6-C7-O8 4° | 3.5 |
| 4 | C1-C2-C4-S5 162°; C2-C4-S5-C6 -83°; C4-S5-C6-C7 59°; S5-C6-C7-O8 -106° | 4.8 |
| 5 | C1-C2-C4-S5 64°; C2-C4-S5-C6 -93°; C4-S5-C6-C7 -65°; S5-C6-C7-O8 102° | 5.5 |

N#Cc1ccc([C@H]2OCOO2)cc1:

| conformer | shape | ΔE (kJ/mol) |
| --- | --- | --- |
| 1 | C5-C6-C7-O8 -31° | 0.0 |
| 2 | C5-C6-C7-O8 -157° | 1.6 |

COC(Br)(CC(C)=O)OC:

| conformer | shape | ΔE (kJ/mol) |
| --- | --- | --- |
| 1 | C1-O2-C3-Br4 72°; O2-C3-C5-C6 74°; C3-C5-C6-C7 -68°; O2-C3-O9-C10 -176° | 0.0 |
| 2 | C1-O2-C3-Br4 70°; O2-C3-C5-C6 -64°; C3-C5-C6-C7 47°; O2-C3-O9-C10 -177° | 7.3 |
| 3 | C1-O2-C3-Br4 -70°; O2-C3-C5-C6 -55°; C3-C5-C6-C7 -43°; O2-C3-O9-C10 180° | 8.0 |
| 4 | C1-O2-C3-Br4 -72°; O2-C3-C5-C6 33°; C3-C5-C6-C7 59°; O2-C3-O9-C10 175° | 8.7 |
| 5 | C1-O2-C3-Br4 73°; O2-C3-C5-C6 -150°; C3-C5-C6-C7 104°; O2-C3-O9-C10 -178° | 11.9 |

O=C(/C=C/CF)OCC(F)(F)F:

| conformer | shape | ΔE (kJ/mol) |
| --- | --- | --- |
| 1 | O1-C2-C3-C4 0°; C3-C4-C5-F6 -1°; O1-C2-O7-C8 0°; C2-O7-C8-C9 -179°; O7-C8-C9-F10 -61° | 0.0 |
| 2 | O1-C2-C3-C4 1°; C3-C4-C5-F6 1°; O1-C2-O7-C8 3°; C2-O7-C8-C9 106°; O7-C8-C9-F10 -60° | 0.8 |
| 3 | O1-C2-C3-C4 180°; C3-C4-C5-F6 0°; O1-C2-O7-C8 0°; C2-O7-C8-C9 -180°; O7-C8-C9-F10 180° | 1.9 |
| 4 | O1-C2-C3-C4 176°; C3-C4-C5-F6 0°; O1-C2-O7-C8 -4°; C2-O7-C8-C9 -104°; O7-C8-C9-F10 60° | 3.4 |
| 5 | O1-C2-C3-C4 -1°; C3-C4-C5-F6 129°; O1-C2-O7-C8 0°; C2-O7-C8-C9 178°; O7-C8-C9-F10 -61° | 5.3 |

O=C(/C=C\CF)OCC(F)(F)F:

| conformer | shape | ΔE (kJ/mol) |
| --- | --- | --- |
| 1 | O1-C2-C3-C4 0°; C3-C4-C5-F6 180°; O1-C2-O7-C8 0°; C2-O7-C8-C9 180°; O7-C8-C9-F10 -60° | 0.0 |
| 2 | O1-C2-C3-C4 2°; C3-C4-C5-F6 178°; O1-C2-O7-C8 -3°; C2-O7-C8-C9 -102°; O7-C8-C9-F10 -61° | 0.6 |
| 3 | O1-C2-C3-C4 180°; C3-C4-C5-F6 -180°; O1-C2-O7-C8 -1°; C2-O7-C8-C9 -176°; O7-C8-C9-F10 60° | 5.5 |